Reaction enthalpies from bond strengths (calculated, isolated molecules, 298.15 K, bond dissociation enthalpies in kJ/mol, ±2 kJ/mol):

COC1CCCN1 + C (methane) → COC1(C)CCCN1 + [H][H] (hydrogen); broken C-H in COC1CCCN1 392.4, C-H in C (methane) 438.0; formed C-C in COC1(C)CCCN1 357.5, H-H in [H][H] (hydrogen) 435.4; ΔH 830.4 - 792.9 = 37.5 kJ/mol

COC1CCCS1 + CCl (chloromethane) → C (methane) + COC1CC(Cl)CS1; broken H-C in COC1CCCS1 412.7, C-Cl in CCl (chloromethane) 349.7; formed H-C in C (methane) 438.0, C-Cl in COC1CC(Cl)CS1 349.3; ΔH 762.4 - 787.3 = -24.9 kJ/mol